Computed bond strengths (isolated molecules, 298.15 K, some bonds left out, from a machine-learned potential, ±0.5 kcal/mol)

C=CCc1ccon1

bond,radicals formed,bond dissociation enthalpy (kcal/mol)
C-H,C=CCc1[c]con1 + [H],121.5
C-H,C=CCc1c[c]on1 + [H],118.3
C-H,[CH]=CCc1ccon1 + [H],111.4
C-H,C=[C]Cc1ccon1 + [H],108.8
C-C,[CH2]C=C + [c]1ccon1,94.6
C-C,[CH]=C + [CH2]c1ccon1,91.7
C-H,C=C[CH]c1ccon1 + [H],82.8

C=Cc1cc(CC)on1

bond,radicals formed,bond dissociation enthalpy (kcal/mol)
C-C,[CH]=C + CCc1c[c]no1,121.2
C-H,C=Cc1[c]c(CC)on1 + [H],120.9
C-H,[CH]=Cc1cc(CC)on1 + [H],111.6
C-C,C=Cc1c[c]on1 + [CH2]C,111.3
C-H,C=[C]c1cc(CC)on1 + [H],108.1
C-H,[CH2]Cc1cc(C=C)no1 + [H],102.3
C-H,C=Cc1cc([CH]C)on1 + [H],86.9
C-C,[CH2]c1cc(C=C)no1 + [CH3],77.8

C=Cc1cc(CO)no1

bond,radicals formed,bond dissociation enthalpy (kcal/mol)
C-C,[CH]=C + OCc1c[c]on1,124.4
C-H,C=Cc1[c]c(CO)no1 + [H],121.7
C-H,[CH]=Cc1cc(CO)no1 + [H],113.0
C-H,C=[C]c1cc(CO)no1 + [H],106.3
O-H,C=Cc1cc(C[O])no1 + [H],106.1
C-C,C=Cc1c[c]no1 + [CH2]O,104.9
C-O,[CH2]c1cc(C=C)on1 + [OH],84.0
C-H,C=Cc1cc([CH]O)no1 + [H],83.0

C=Cc1cc(S)on1

bond,radicals formed,bond dissociation enthalpy (kcal/mol)
C-H,[CH]=Cc1cc(S)on1 + [H],111.7
C-H,C=[C]c1cc(S)on1 + [H],108.3
C-S,C=Cc1c[c]on1 + [SH],93.1
S-H,C=Cc1cc([S])on1 + [H],78.5

CC#Cc1ccno1

bond,radicals formed,bond dissociation enthalpy (kcal/mol)
C-C,[C]#CC + [c]1ccno1,145.1
C-C,[CH3] + [C]#Cc1ccno1,125.4
C-H,CC#Cc1[c]cno1 + [H],121.8
C-H,CC#Cc1c[c]no1 + [H],116.8
C-H,[CH2]C#Cc1ccno1 + [H],88.8

CC(=O)Cc1ccno1

bond,radicals formed,bond dissociation enthalpy (kcal/mol)
C-H,CC(=O)Cc1[c]cno1 + [H],121.5
C-H,CC(=O)Cc1c[c]no1 + [H],116.9
C-C,[CH2]C(C)=O + [c]1ccno1,104.7
C-H,[CH2]C(=O)Cc1ccno1 + [H],96.0
C-C,[CH3] + O=[C]Cc1ccno1,85.8
C-H,CC(=O)[CH]c1ccno1 + [H],82.3
C-C,C[C]=O + [CH2]c1ccno1,69.9

CC(=O)Cc1ccon1

bond,radicals formed,bond dissociation enthalpy (kcal/mol)
C-H,CC(=O)Cc1[c]con1 + [H],122.1
C-H,CC(=O)Cc1c[c]on1 + [H],118.6
C-C,[CH2]C(C)=O + [c]1ccon1,103.0
C-H,[CH2]C(=O)Cc1ccon1 + [H],96.1
C-H,CC(=O)[CH]c1ccon1 + [H],88.1
C-C,[CH3] + O=[C]Cc1ccon1,85.6
C-C,C[C]=O + [CH2]c1ccon1,74.3

CC(=O)Oc1ccno1

bond,radicals formed,bond dissociation enthalpy (kcal/mol)
C-H,CC(=O)Oc1[c]cno1 + [H],122.2
C-H,CC(=O)Oc1c[c]no1 + [H],116.4
C-O,CC([O])=O + [c]1ccno1,105.3
C-H,[CH2]C(=O)Oc1ccno1 + [H],98.3
C-C,[CH3] + O=[C]Oc1ccno1,96.6
C-O,C[C]=O + [O]c1ccno1,65.0